**Proton affinities, computed (gas phase, 298.15 K, from a machine-learned potential, ±1.9 kJ/mol)**

COCC(N)CSC:

{"ion_formed": "COCC([NH3+])CSC", "atom": "N", "proton_affinity_kj_per_mol": 956.9}
{"ion_formed": "COCC(N)C[SH+]C", "atom": "S", "proton_affinity_kj_per_mol": 881.6}

c1nc2c(s1)CCC2:

{"ion_formed": "c1[nH+]c2c(s1)CCC2", "atom": "N", "proton_affinity_kj_per_mol": 928.3}